# Reaction enthalpies from bond strengths (calculated, isolated molecules, 298.15 K, bond dissociation enthalpies in kJ/mol, ±3 kJ/mol)

Cc1ccc(CC(C(=O)O)C(C)(C)C)cc1 + OO → CC(C)(C)C(O)C(=O)O + Cc1ccc(CO)cc1
Broken: C-C in Cc1ccc(CC(C(=O)O)C(C)(C)C)cc1 295.8, O-O in OO 209.5
Formed: C-O in CC(C)(C)C(O)C(=O)O 375.5, C-O in Cc1ccc(CO)cc1 339.7
ΔH = 505.3 - 715.2 = -209.9 kJ/mol

C=CCC(c1ccccc1)S(C)=O + C → CCC(c1ccccc1)S(C)=O + C=C
Broken: C-C in C=CCC(c1ccccc1)S(C)=O 417.9, C-H in C 438.0
Formed: C-C in CCC(c1ccccc1)S(C)=O 373.7, C-H in C=C 462.1
ΔH = 855.9 - 835.8 = 20.1 kJ/mol

CP(C)CNC(=O)C(N)c1ccc(Cl)cc1 + ClCl → Clc1ccc(Cl)cc1 + CP(C)CNC(=O)C(N)Cl
Broken: C-C in CP(C)CNC(=O)C(N)c1ccc(Cl)cc1 389.7, Cl-Cl in ClCl 242.0
Formed: C-Cl in Clc1ccc(Cl)cc1 405.5, C-Cl in CP(C)CNC(=O)C(N)Cl 311.4
ΔH = 631.7 - 716.9 = -85.2 kJ/mol